Distorted molecules: calculated positions (Å) and forces (kJ/mol/Å, ±0.9); atoms in the order of the SMILES, hydrogens last

**COC(=O)c1cccc(CC(C)(C)C)c1**

Energy above the relaxed shape: 169.7 kJ/mol

| atom | x (Å) | y (Å) | z (Å) | Fx (kJ/mol/Å) | Fy (kJ/mol/Å) | Fz (kJ/mol/Å) |
| --- | --- | --- | --- | --- | --- | --- |
| C1 | -2.905 | -3.706 | -2.857 | 36.9 | -318.8 | 94.8 |
| O2 | -2.363 | -2.437 | -2.743 | 100.4 | 79.1 | 109.8 |
| C3 | -1.919 | -2.171 | -1.447 | -49.8 | 225.6 | -272.5 |
| O4 | -2.052 | -2.906 | -0.553 | -21.6 | -234.2 | 221.4 |
| C5 | -1.390 | -0.801 | -1.303 | 56.4 | 175.3 | -229.7 |
| C6 | -1.294 | 0.086 | -2.432 | -73.1 | -189.8 | -46.5 |
| C7 | -0.780 | 1.361 | -2.283 | 55.2 | 109.5 | 0.6 |
| C8 | -0.307 | 1.788 | -1.041 | -187.8 | -428.6 | 85.1 |
| C9 | -0.433 | 0.880 | 0.111 | 132.5 | 468.8 | -84.8 |
| C10 | 0.050 | 1.390 | 1.474 | -2.6 | 105.3 | -189.3 |
| C11 | 1.470 | 1.038 | 1.718 | 418.0 | 81.4 | 236.2 |
| C12 | 2.502 | 1.681 | 0.804 | 39.3 | 67.1 | -332.0 |
| C13 | 1.802 | -0.418 | 1.734 | -133.9 | -193.2 | -106.4 |
| C14 | 1.897 | 1.567 | 3.166 | -111.9 | 89.6 | -122.2 |
| C15 | -0.941 | -0.333 | -0.068 | -99.2 | -189.3 | -106.7 |
| H16 | -3.807 | -3.824 | -2.199 | 83.4 | 0.4 | -62.6 |
| H17 | -3.143 | -3.919 | -3.888 | -26.1 | 45.4 | -25.9 |
| H18 | -2.130 | -4.573 | -2.591 | -145.9 | 187.4 | -15.3 |
| H19 | -1.642 | -0.270 | -3.450 | 42.1 | 44.7 | 145.5 |
| H20 | -0.726 | 2.081 | -3.128 | -12.4 | -78.4 | 57.8 |
| H21 | -0.040 | 2.754 | -0.913 | 109.6 | 266.5 | 48.8 |
| H22 | -0.456 | 0.899 | 2.230 | -144.0 | -95.0 | 145.3 |
| H23 | -0.134 | 2.496 | 1.632 | 27.9 | -109.3 | -46.8 |
| H24 | 3.628 | 1.557 | 1.026 | -189.4 | -40.0 | -0.1 |
| H25 | 2.301 | 1.269 | -0.340 | 69.5 | 111.6 | 261.4 |
| H26 | 2.374 | 2.797 | 0.787 | -7.3 | -79.1 | -18.8 |
| H27 | 1.563 | -0.894 | 0.752 | 45.9 | 35.6 | 44.0 |
| H28 | 2.804 | -0.725 | 2.027 | 13.5 | 59.9 | -11.5 |
| H29 | 1.136 | -0.945 | 2.401 | -30.2 | -20.8 | 51.7 |
| H30 | 2.948 | 1.429 | 3.384 | 8.6 | -33.6 | -4.4 |
| H31 | 1.712 | 2.653 | 3.162 | 11.2 | -17.0 | 12.8 |
| H32 | 1.262 | 1.158 | 3.937 | -4.2 | -34.6 | 29.4 |
| H33 | -1.042 | -0.997 | 0.729 | -10.9 | -91.5 | 130.9 |

**O=C(CBr)c1ccc([N+](=O)[O-])cc1**

Energy above the relaxed shape: 701.6 kJ/mol

| atom | x (Å) | y (Å) | z (Å) | Fx (kJ/mol/Å) | Fy (kJ/mol/Å) | Fz (kJ/mol/Å) |
| --- | --- | --- | --- | --- | --- | --- |
| O1 | -2.245 | 1.296 | -1.915 | 215.3 | -7.3 | 65.1 |
| C2 | -1.894 | 0.324 | -1.222 | -242.8 | 293.1 | -123.4 |
| C3 | -3.055 | -0.638 | -1.278 | 1626.7 | -427.5 | 1500.9 |
| Br4 | -3.609 | -0.892 | 0.765 | -8.2 | 23.3 | -199.2 |
| C5 | -0.536 | 0.301 | -0.427 | -478.0 | -197.0 | -224.9 |
| C6 | 0.257 | 1.368 | -0.544 | 215.3 | -209.8 | 244.0 |
| C7 | 1.462 | 1.247 | 0.116 | 55.7 | -347.2 | 36.4 |
| C8 | 1.934 | 0.002 | 0.735 | -287.4 | 242.3 | -21.5 |
| N9 | 3.236 | 0.083 | 1.473 | -313.5 | 28.6 | 86.3 |
| O10 | 3.356 | -0.938 | 2.188 | 171.7 | 163.5 | -63.7 |
| O11 | 3.729 | 1.231 | 1.530 | 60.8 | -253.5 | 22.7 |
| C12 | 0.898 | -1.005 | 1.004 | -138.3 | 1978.0 | -1168.2 |
| C13 | -0.230 | -0.838 | 0.271 | 24.9 | -107.5 | 94.2 |
| H14 | -3.635 | -0.689 | -1.888 | -1209.1 | 30.7 | -1166.3 |
| H15 | -2.355 | -1.642 | -1.393 | -210.9 | 145.5 | 25.0 |
| H16 | 0.056 | 2.245 | -0.978 | -115.8 | 278.2 | -174.0 |
| H17 | 2.041 | 2.068 | -0.009 | 225.7 | 194.4 | 21.6 |
| H18 | 1.132 | -1.666 | 1.403 | 568.0 | -1809.6 | 1093.2 |
| H19 | -0.764 | -1.748 | 0.349 | -160.2 | -18.5 | -48.3 |

**CO/C(=C/B(O)O)C1CC1**

Energy above the relaxed shape: 519.7 kJ/mol

| atom | x (Å) | y (Å) | z (Å) | Fx (kJ/mol/Å) | Fy (kJ/mol/Å) | Fz (kJ/mol/Å) |
| --- | --- | --- | --- | --- | --- | --- |
| C1 | 1.964 | -0.266 | -1.794 | 538.0 | 282.1 | -198.2 |
| O2 | 1.330 | 0.610 | -0.993 | 2.3 | 178.6 | 162.3 |
| C3 | 0.367 | 0.139 | -0.228 | -328.7 | -242.1 | 36.2 |
| C4 | -0.048 | -1.182 | -0.351 | -68.2 | 21.9 | 56.8 |
| B5 | -1.198 | -2.024 | 0.315 | 102.3 | 46.9 | 183.1 |
| O6 | -1.115 | -3.435 | 0.129 | -374.0 | -7.7 | 164.1 |
| O7 | -1.991 | -1.390 | 1.315 | 158.3 | -3.6 | -222.0 |
| C8 | -0.325 | 1.166 | 0.663 | -186.4 | -636.5 | 14.8 |
| C9 | 0.622 | 2.150 | 1.173 | -2439.3 | 175.0 | 1023.6 |
| C10 | -0.606 | 2.437 | 0.180 | 141.9 | 326.1 | -77.0 |
| H11 | 1.380 | -0.631 | -2.545 | -156.7 | -90.9 | -201.1 |
| H12 | 2.589 | -1.017 | -1.407 | -1.9 | -129.0 | 151.7 |
| H13 | 2.892 | 0.403 | -2.245 | -240.9 | -133.0 | 39.4 |
| H14 | 0.481 | -1.881 | -0.972 | 58.4 | 28.3 | -42.0 |
| H15 | -1.951 | -3.945 | 0.594 | 318.5 | 193.4 | -171.0 |
| H16 | -2.642 | -1.958 | 1.643 | -143.4 | -114.8 | 90.2 |
| H17 | -1.307 | 0.690 | 1.208 | 318.8 | 89.2 | -67.5 |
| H18 | 0.177 | 2.382 | 2.351 | 223.4 | -23.1 | -325.8 |
| H19 | 1.405 | 2.152 | 0.959 | 2015.5 | 34.7 | -560.2 |
| H20 | -1.514 | 2.983 | 0.415 | 37.9 | -14.3 | 56.4 |
| H21 | -0.224 | 2.702 | -0.764 | 24.0 | 18.6 | -113.9 |

**Nc1ccc(/C=C\C=C/OC(F)(F)F)cc1**

Energy above the relaxed shape: 176.5 kJ/mol

| atom | x (Å) | y (Å) | z (Å) | Fx (kJ/mol/Å) | Fy (kJ/mol/Å) | Fz (kJ/mol/Å) |
| --- | --- | --- | --- | --- | --- | --- |
| N1 | 4.666 | -1.340 | -0.978 | 27.6 | 1.9 | 337.9 |
| C2 | 3.376 | -0.833 | -0.909 | 27.4 | -108.7 | -720.8 |
| C3 | 2.731 | -0.727 | -2.234 | 135.6 | -53.8 | 118.6 |
| C4 | 1.495 | -0.183 | -2.316 | -118.8 | 34.4 | -282.2 |
| C5 | 0.809 | 0.284 | -1.216 | -41.6 | 56.9 | 104.2 |
| C6 | -0.500 | 0.874 | -1.294 | -266.3 | 179.9 | -179.3 |
| C7 | -1.586 | 0.817 | -0.455 | 262.7 | -210.0 | 10.4 |
| C8 | -1.547 | -0.139 | 0.668 | -539.3 | 335.6 | 211.8 |
| C9 | -2.584 | -0.016 | 1.650 | 361.8 | -214.8 | -139.8 |
| O10 | -3.555 | 0.922 | 1.498 | -103.2 | 4.5 | 148.2 |
| C11 | -4.441 | 0.868 | 2.582 | -317.3 | 215.7 | -561.7 |
| F12 | -5.415 | 1.832 | 2.300 | 139.1 | -67.9 | 24.2 |
| F13 | -5.127 | -0.240 | 2.583 | 19.4 | -131.0 | 58.2 |
| F14 | -3.936 | 1.152 | 3.670 | 181.0 | 30.6 | 357.0 |
| C15 | 1.477 | 0.252 | -0.023 | -125.9 | -15.8 | 125.6 |
| C16 | 2.685 | -0.346 | 0.091 | 242.7 | -8.9 | 442.4 |
| H17 | 4.898 | -1.932 | -1.745 | -17.8 | -31.2 | -16.8 |
| H18 | 4.922 | -1.721 | -0.037 | 19.6 | 27.1 | -153.8 |
| H19 | 3.243 | -1.086 | -3.138 | -18.5 | 18.6 | 53.1 |
| H20 | 0.984 | -0.058 | -3.323 | 75.0 | -33.3 | 122.3 |
| H21 | -0.749 | 1.481 | -2.232 | 73.7 | -79.5 | 111.9 |
| H22 | -2.488 | 1.319 | -0.701 | -46.6 | 38.5 | -2.8 |
| H23 | -0.796 | -0.820 | 0.784 | 160.3 | -157.6 | 30.3 |
| H24 | -2.655 | -0.679 | 2.565 | 13.8 | 81.7 | -127.9 |
| H25 | 1.026 | 0.543 | 0.913 | -26.0 | 44.1 | -15.9 |
| H26 | 3.269 | -0.433 | 1.055 | -118.4 | 42.9 | -55.1 |